**Geometry, calculated (gas phase, Å, at the energy minimum)**

23
C7H11BO4
C -0.5762 -0.3144 -1.2748
H -2.2068 -1.0307 -3.2196
H -1.6619 1.6143 0.6521
O 1.0034 -1.7263 2.6927
H 0.5572 0.4375 -4.3291
H 1.2451 0.6591 -0.8867
H 2.3432 -0.9422 1.2505
C 0.0605 2.2465 1.7320
H -0.2478 -2.6764 1.2584
C 0.3775 0.1607 -0.4657
O 0.8797 1.1668 1.6763
O -1.4616 -0.6367 -3.6713
C 0.7911 -2.4830 1.4971
C 1.2894 -1.1147 1.4386
O 0.6116 0.4020 -3.3721
H -0.6300 -0.2183 1.3967
H -1.6787 3.3141 1.3820
H 1.4752 -3.3071 1.3466
C 0.3758 0.0055 1.0279
C -1.1643 2.3802 1.2234
H 0.5401 3.0439 2.2806
H -1.4365 -0.7946 -0.8111
B -0.4859 -0.1860 -2.8247

Structure: C=CO[C@@H](/C=C/B(O)O)[C@@H]1CO1

23
C7H11BO4
C -1.3785 -1.5114 1.1143
B 2.1643 1.2090 1.5212
H -2.1310 -0.7214 -3.6543
O -0.6478 0.1749 -1.6862
C -1.4464 -1.4297 -3.2137
H -0.6029 -2.2174 0.8462
H -2.2407 0.4112 0.4826
O 3.4569 1.6341 1.6118
O 1.8165 0.0524 2.1446
C 1.1820 2.1115 0.6945
H -2.3282 -1.9302 1.4152
H 3.9792 1.0373 2.1523
C 0.1896 1.7010 -0.1051
H 0.6560 -0.3921 -0.1773
O -0.9295 -0.4154 1.9320
C -1.3213 -0.1548 0.5784
H 0.0290 -1.7849 -1.7327
H 1.3487 3.1828 0.7375
C -0.1991 0.2725 -0.3380
H -0.4158 2.4138 -0.6551
C -0.6681 -1.0913 -2.1914
H 0.8646 -0.1286 2.1475
H -1.3774 -2.4234 -3.6245

Structure: C=CO[C@@H](/C=C\B(O)O)[C@H]1CO1

36
C16H15N3O2
H 0.9871 -1.1768 -4.4409
C 0.7157 2.4118 0.6424
O -2.7400 2.5657 1.5913
N 1.8140 -3.6790 -1.6648
C 0.0847 0.1897 1.7763
H 0.0154 4.4848 0.0440
C -0.1312 -0.6332 0.4618
H 0.0321 -3.9594 0.1190
N 2.5178 -3.6848 -2.7907
O -1.2953 0.7911 -1.9645
H -0.1429 2.6519 3.2883
C 0.1537 -2.9214 -0.1799
H -1.9265 -0.0747 2.4131
H -2.1734 2.0143 -0.6280
C 1.0977 0.0438 -0.1784
H -1.6588 3.5038 3.6717
C -1.3868 0.6179 1.7597
C -1.2173 2.5421 3.4297
H 1.9638 -0.6152 -0.1368
H -2.3240 -0.6232 0.1846
C 1.2039 -1.8582 -3.6315
N -0.3035 -2.0442 0.6212
H -0.3159 -1.1299 -2.2928
H 2.8337 -2.8705 -4.6314
C 0.3464 3.5141 0.3203
C 1.1249 1.0636 0.9996
H 0.4793 -0.2885 2.6681
C 0.4876 -1.8348 -2.4550
C -1.5147 0.0999 0.3024
C -1.6652 1.0676 -0.8432
H 0.9985 0.4610 -1.1759
C 2.2233 -2.7993 -3.7422
C 0.8515 -2.7675 -1.4821
C -1.8494 1.9908 2.1803
H 2.0853 1.1016 1.5093
H -1.3717 1.8449 4.2549

Structure: C#C[C@@H]1C[C@@]2(/N=C\c3cccnn3)[C@@H]1[C@@H](C(C)=O)[C@H]2C=O

36
C16H15N3O2
C 1.6801 -1.0803 -3.4974
O -2.9698 2.9754 -0.9150
H -2.7260 1.9306 4.3267
H -2.5779 -0.6443 0.5286
C -0.5914 0.1976 -0.0762
N 4.2989 -1.6802 -2.8372
C 0.1007 -1.9010 2.1418
C -0.0667 0.4608 1.3866
H 4.5882 -2.1505 -4.7959
H -0.9899 1.5659 4.1156
C 2.5435 -1.5144 -4.4727
C -2.5686 1.8610 -0.6779
H 2.2364 -1.6323 -5.5013
C 0.8933 -2.7937 2.3136
H -1.5858 3.1832 3.7811
C -1.8426 2.1245 3.7270
H -0.5023 2.2620 -0.6955
N 0.1562 -0.2124 -1.2214
C 3.8532 -1.8035 -4.0833
O -3.1885 1.3981 1.8974
C -0.8153 -0.8017 1.8792
H -3.1970 0.9793 -0.8790
N 3.4625 -1.2596 -1.8903
C -0.9019 1.7858 1.3771
H 0.6466 -0.8288 -3.6833
C 2.1989 -0.9699 -2.2032
H 0.9773 0.5667 1.6662
H 1.8955 -0.4915 -0.1046
H -0.2908 2.6554 1.6107
C -1.1816 1.6114 -0.1437
H -1.3927 -1.8667 0.0032
C -2.0970 1.7499 2.2933
H 1.5837 -3.5848 2.4719
H -1.4840 -0.6621 2.7287
C 1.3792 -0.5224 -1.0655
C -1.5245 -0.9074 0.4949

Structure: C#C[C@@H]1C[C@]2(/N=C/c3cccnn3)[C@H]1[C@H](C(C)=O)[C@@H]2C=O

43
C16H23NO2S
H -1.4327 -0.4180 3.0169
H 1.7860 1.9916 -1.1979
C -1.1816 -1.4282 2.7317
H 0.0692 2.7219 2.3877
C 2.0813 -0.3258 -2.6984
H -1.2588 3.2747 -1.6617
O -2.5795 0.2835 0.7328
C -0.0354 0.4232 -0.0877
H -2.1712 2.2555 -0.5572
H 0.4519 3.6576 0.1336
H 1.0707 -1.3391 0.4003
C 1.1153 -0.5581 -0.3580
H -1.1487 4.1394 0.6838
H -1.4629 2.0355 1.8603
H -0.3545 -5.0505 1.6352
C 1.2277 -1.1692 -1.7574
H -0.9003 -2.1396 4.7330
C -1.1623 -1.7791 1.3857
H 0.7949 2.8806 -2.3215
H 2.0397 -0.0089 -0.1528
H 3.0455 -0.1380 -2.2150
C -0.3160 1.3904 -1.2681
O -1.8514 -1.2687 -1.0632
C 0.9846 1.8771 -1.9343
S -1.5713 -0.5693 0.1627
H 1.6943 -2.1507 -1.6553
H 2.2962 -0.8974 -3.6032
N 0.2490 1.0554 1.1880
H 0.2381 -1.3412 -2.1807
C 1.4568 1.0050 -3.0970
H 2.1840 1.5665 -3.6871
C -0.8676 -3.0758 0.9778
H 1.2469 1.1784 1.2771
H 0.6019 0.8201 -3.7538
C -0.5780 -4.0377 1.9384
C -0.5446 3.2821 0.3832
C -0.4557 2.2928 1.5345
H -0.8806 0.8333 -2.0201
H -0.3599 -4.4467 4.0322
C -1.1671 2.5869 -0.8196
C -0.5834 -3.6962 3.2871
C -0.8868 -2.3967 3.6834
H -0.8837 -3.3165 -0.0757

Structure: O=S(=O)(c1ccccc1)[C@@]12CCCCC[C@@H]1CCCN2

43
C16H23NO2S
O 0.1767 -1.8030 -1.8507
H -2.7675 2.4061 0.4784
H -2.0652 -2.9506 1.2619
C -2.7615 -0.4789 0.3498
H 0.5882 2.2810 -2.3375
H 1.8130 -0.1383 0.7170
C -2.6381 1.8596 1.4177
O -1.0448 0.3301 -2.2376
N 0.9964 -0.6749 0.9768
C -1.1375 1.7930 1.7155
H 4.8619 2.1501 -2.6901
C 3.9246 1.6597 -2.4684
H -1.3449 -0.7354 1.9161
H 0.7188 1.7186 0.6203
H 2.1381 -2.2746 1.6037
C 1.5250 0.4043 -1.9029
H 0.2578 -3.9484 1.4182
H 2.7454 3.4179 -2.8277
H -0.0401 -2.6472 2.5698
C -0.2977 1.3315 0.5221
H -1.1836 -2.8292 -0.2560
H -4.4090 0.7302 1.0254
C -1.3950 -0.9684 0.8474
C 3.9134 0.3108 -2.1262
S -0.0154 -0.4076 -1.5518
H -3.4213 0.0674 2.3110
H -2.6944 -0.0532 -0.6511
C 2.7095 -0.3246 -1.8446
H -0.8062 2.8039 1.9607
C -0.1816 -0.1895 0.3045
H -3.4260 -1.3418 0.2735
C 1.5255 1.7493 -2.2604
C -3.3768 0.5277 1.3186
H -0.9316 1.1862 2.5995
H 1.5063 -2.4876 -0.0344
H -3.1205 2.4606 2.1913
H 4.8380 -0.2473 -2.0886
C 2.7340 2.3759 -2.5424
H 2.6757 -1.3786 -1.6081
C 0.0727 -2.8775 1.5073
C 1.2689 -2.1146 0.9656
C -1.2059 -2.4842 0.7761
H -0.7253 1.7919 -0.3694

Structure: O=S(=O)(c1ccccc1)[C@@]12CCCCC[C@H]1CCCN2